Calculated bond strengths (gas phase, 298.15 K, ±0.4 kcal/mol):

**CC(C)CP[N+](=O)[O-]**

bond  radicals formed                bond dissociation enthalpy (kcal/mol)
C-C   [CH3] + C[CH]CP[N+](=O)[O-]    86.6
C-C   C[CH]C + [CH2]P[N+](=O)[O-]    85.4
C-P   [CH2]C(C)C + O=[N+]([O-])[PH]  76.5
C-H   [CH2]C(C)CP[N+](=O)[O-] + [H]  102.4
C-H   C[C](C)CP[N+](=O)[O-] + [H]    94.9
C-H   CC(C)[CH]P[N+](=O)[O-] + [H]   95.9
P-H   CC(C)C[P][N+](=O)[O-] + [H]    80.5
N-P   CC(C)C[PH] + O=[N+][O-]        47.1

**CSCC1CO1**

bond  radicals formed     bond dissociation enthalpy (kcal/mol)
C-S   [CH3] + [S]CC1CO1   74.3
C-S   C[S] + [CH2]C1CO1   71.0
C-C   [CH2]SC + [CH]1CO1  88.8
C-H   [CH2]SCC1CO1 + [H]  94.3
C-H   CS[CH]C1CO1 + [H]   91.9
C-H   CSC[C]1CO1 + [H]    101.2
C-H   CSCC1[CH]O1 + [H]   103.7